Tautomeric equilibria (computed, isolated molecules, 298.15 K, ±1.9 kJ/mol)

tautomer A: tautomer B | ΔH (A to B) (kJ/mol) | ΔG (A to B) (kJ/mol)
- CC(=O)OCOCOC(C)=O: C=C(O)OCOCOC(=C)O | 215 | 221
- CC(=O)OCOCOC(C)=O: C=C(O)OCOCOC(C)=O | 109 | 109
- CC(=O)OCOCS: C=C(O)OCOCS | 112 | 114
- CC(=O)OCOC[N+](=O)[O-]: C=C(O)OCOC=[N+]([O-])O | 178 | 179
- CC(=O)OCOC[N+](=O)[O-]: CC(=O)OCOC=[N+]([O-])O | 68 | 66
- CC(=O)OCOC[N+](=O)[O-]: C=C(O)OCOC[N+](=O)[O-] | 114 | 116
- CC(=O)OCOCc1ccc(F)cc1: C=C(O)OCOCc1ccc(F)cc1 | 109 | 110